Bonds broken and formed (computed, gas phase, 298.15 K, bond dissociation enthalpies in kcal/mol, from a machine-learned potential, ±0.5 kcal/mol):

O=C(O)c1ccc2ccc(F)nc2c1 + C (methane) → CF (fluoromethane) + O=C(O)c1ccc2cccnc2c1: ΔH 14.0 kcal/mol
  broken: F-C in O=C(O)c1ccc2ccc(F)nc2c1 126.0, C-H in C (methane) 104.7
  formed: F-C in CF (fluoromethane) 110.3, C-H in O=C(O)c1ccc2cccnc2c1 106.4

NC(=O)c1nnns1 + ClCl (chlorine) → O=C(Cl)c1nnns1 + NCl: ΔH 19.8 kcal/mol
  broken: C-N in NC(=O)c1nnns1 106.1, Cl-Cl in ClCl (chlorine) 57.8
  formed: C-Cl in O=C(Cl)c1nnns1 82.8, N-Cl in NCl 61.3

COC(=O)CS(=O)(=O)NC[N+](=O)[O-] + N (ammonia) → N[N+](=O)[O-] + CNS(=O)(=O)CC(=O)OC: ΔH 15.9 kcal/mol
  broken: N-C in COC(=O)CS(=O)(=O)NC[N+](=O)[O-] 56.1, N-H in N (ammonia) 107.2
  formed: N-N in N[N+](=O)[O-] 51.5, C-H in CNS(=O)(=O)CC(=O)OC 95.9

SC1C=CC=C1 + O (water) → OC1C=CC=C1 + S (hydrogen sulfide): ΔH 10.3 kcal/mol
  broken: C-S in SC1C=CC=C1 56.0, O-H in O (water) 118.6
  formed: C-O in OC1C=CC=C1 73.4, S-H in S (hydrogen sulfide) 90.9